Enthalpies of homolysis, computed (isolated molecules, 298.15 K, ±2 kJ/mol)

CC(=O)ON=CC(=O)O:

bond	radicals formed	enthalpy of homolysis (kJ/mol)
C-C	methyl radical ([CH3]) + O=[C]ON=CC(=O)O	396
C-O	acetyl radical (C[C]=O) + [O]N=CC(=O)O	297
N-O	CC([O])=O + [N]=CC(=O)O	217
C-C	[CH]=NOC(C)=O + O=[C]O	397
C-O	CC(=O)ON=C[C]=O + hydroxyl radical ([OH])	461
C-H	[CH2]C(=O)ON=CC(=O)O + hydrogen atom ([H])	413
C-H	CC(=O)ON=[C]C(=O)O + hydrogen atom ([H])	447
O-H	CC(=O)ON=CC([O])=O + hydrogen atom ([H])	470

C=COC(C=CCF)P(C)C:

bond	radicals formed	enthalpy of homolysis (kJ/mol)
C-O	vinyl radical ([CH]=C) + CP(C)C([O])C=CCF	377
C-O	C=C[O] + CP(C)[CH]C=CCF	203
C-C	C=CO[CH]P(C)C + [CH]=CCF	404
C-C	[CH]=CC(OC=C)P(C)C + [CH2]F	431
C-F	[CH2]C=CC(OC=C)P(C)C + fluorine atom ([F])	405
C-P	C=CO[CH]C=CCF + C[P]C	233
C-P	C=COC(C=CCF)[P]C + methyl radical ([CH3])	317
C-H	[CH]=COC(C=CCF)P(C)C + hydrogen atom ([H])	473
C-H	C=[C]OC(C=CCF)P(C)C + hydrogen atom ([H])	458
C-H	C=CO[C](C=CCF)P(C)C + hydrogen atom ([H])	346
C-H	C=COC([C]=CCF)P(C)C + hydrogen atom ([H])	458
C-H	C=COC(C=[C]CF)P(C)C + hydrogen atom ([H])	462
C-H	C=COC(C=C[CH]F)P(C)C + hydrogen atom ([H])	354
C-H	[CH2]P(C)C(C=CCF)OC=C + hydrogen atom ([H])	413

CSCC(O)CCl:

bond	radicals formed	enthalpy of homolysis (kJ/mol)
C-S	methyl radical ([CH3]) + OC(C[S])CCl	309
C-S	C[S] + [CH2]C(O)CCl	311
C-C	[CH2]SC + O[CH]CCl	330
C-O	CSC[CH]CCl + hydroxyl radical ([OH])	398
C-C	CSC[CH]O + [CH2]Cl	352
C-Cl	[CH2]C(O)CSC + chlorine atom ([Cl])	357
C-H	[CH2]SCC(O)CCl + hydrogen atom ([H])	394
C-H	CS[CH]C(O)CCl + hydrogen atom ([H])	393
C-H	CSC[C](O)CCl + hydrogen atom ([H])	379
O-H	CSCC([O])CCl + hydrogen atom ([H])	448
C-H	CSCC(O)[CH]Cl + hydrogen atom ([H])	413

CC(=O)Oc1nc(S(C)(=O)=O)c[nH]1:

bond	radicals formed	enthalpy of homolysis (kJ/mol)
C-C	methyl radical ([CH3]) + CS(=O)(=O)c1c[nH]c(O[C]=O)n1	408
C-O	acetyl radical (C[C]=O) + CS(=O)(=O)c1c[nH]c([O])n1	285
C-O	CC([O])=O + CS(=O)(=O)c1c[nH][c]n1	447
C-S	CC(=O)Oc1n[c]c[nH]1 + C[S](=O)=O	367
C-S	CC(=O)Oc1nc([S](=O)=O)c[nH]1 + methyl radical ([CH3])	308
C-H	[CH2]C(=O)Oc1nc(S(C)(=O)=O)c[nH]1 + hydrogen atom ([H])	411
C-H	[CH2]S(=O)(=O)c1c[nH]c(OC(C)=O)n1 + hydrogen atom ([H])	438
C-H	CC(=O)Oc1nc(S(C)(=O)=O)[c][nH]1 + hydrogen atom ([H])	515
N-H	CC(=O)OC1=NC(S(C)(=O)=O)=C[N]1 + hydrogen atom ([H])	406

C=CCC(=NC)c1ccc(N)cc1:

bond	radicals formed	enthalpy of homolysis (kJ/mol)
C-C	vinyl radical ([CH]=C) + [CH2]C(=NC)c1ccc(N)cc1	380
C-C	allyl radical ([CH2]C=C) + CN=[C]c1ccc(N)cc1	298
C-N	C=CCC(=[N])c1ccc(N)cc1 + methyl radical ([CH3])	307
C-C	C=CC[C]=NC + Nc1cc[c]cc1	433
C-N	C=CCC(=NC)c1cc[c]cc1 + amino radical ([NH2])	438
C-H	[CH]=CCC(=NC)c1ccc(N)cc1 + hydrogen atom ([H])	468
C-H	C=[C]CC(=NC)c1ccc(N)cc1 + hydrogen atom ([H])	449
C-H	C=C[CH]C(=NC)c1ccc(N)cc1 + hydrogen atom ([H])	352
C-H	[CH2]N=C(CC=C)c1ccc(N)cc1 + hydrogen atom ([H])	347
C-H	C=CCC(=NC)c1[c]cc(N)cc1 + hydrogen atom ([H])	466
C-H	C=CCC(=NC)c1c[c]c(N)cc1 + hydrogen atom ([H])	472
N-H	C=CCC(=NC)c1ccc([NH])cc1 + hydrogen atom ([H])	376

CS(=O)(=O)CC(C=O)S(C)(=O)=O:

bond	radicals formed	enthalpy of homolysis (kJ/mol)
C-S	methyl radical ([CH3]) + CS(=O)(=O)C(C=O)C[S](=O)=O	306
C-S	C[S](=O)=O + [CH2]C(C=O)S(C)(=O)=O	290
C-C	[CH2]S(C)(=O)=O + CS(=O)(=O)[CH]C=O	371
C-C	CS(=O)(=O)[CH]CS(C)(=O)=O + formyl radical ([CH]=O)	331
C-S	CS(=O)(=O)C[CH]C=O + C[S](=O)=O	243
C-S	CS(=O)(=O)CC(C=O)[S](=O)=O + methyl radical ([CH3])	305
C-H	[CH2]S(=O)(=O)CC(C=O)S(C)(=O)=O + hydrogen atom ([H])	439
C-H	CS(=O)(=O)[CH]C(C=O)S(C)(=O)=O + hydrogen atom ([H])	416
C-H	CS(=O)(=O)C[C](C=O)S(C)(=O)=O + hydrogen atom ([H])	386
C-H	CS(=O)(=O)CC([C]=O)S(C)(=O)=O + hydrogen atom ([H])	388
C-H	[CH2]S(=O)(=O)C(C=O)CS(C)(=O)=O + hydrogen atom ([H])	439

CC(C)NC(=O)NB(O)O:

bond	radicals formed	enthalpy of homolysis (kJ/mol)
C-C	methyl radical ([CH3]) + C[CH]NC(=O)NB(O)O	365
C-N	isopropyl radical (C[CH]C) + [NH]C(=O)NB(O)O	393
C-N	CC(C)[NH] + O=[C]NB(O)O	414
C-N	CC(C)N[C]=O + [NH]B(O)O	467
B-N	CC(C)NC([NH])=O + O[B]O	567
B-O	CC(C)NC(=O)N[B]O + hydroxyl radical ([OH])	634
C-H	[CH2]C(C)NC(=O)NB(O)O + hydrogen atom ([H])	433
C-H	C[C](C)NC(=O)NB(O)O + hydrogen atom ([H])	399
N-H	CC(C)[N]C(=O)NB(O)O + hydrogen atom ([H])	445
N-H	CC(C)NC(=O)[N]B(O)O + hydrogen atom ([H])	485
O-H	CC(C)NC(=O)NB([O])O + hydrogen atom ([H])	515

C=CCC(=NC)OC:

bond	radicals formed	enthalpy of homolysis (kJ/mol)
C-C	vinyl radical ([CH]=C) + [CH2]C(=NC)OC	390
C-C	allyl radical ([CH2]C=C) + CN=[C]OC	328
C-N	C=CCC(=[N])OC + methyl radical ([CH3])	330
C-O	C=CC[C]=NC + methoxy radical (C[O])	402
C-O	C=CCC([O])=NC + methyl radical ([CH3])	301
C-H	[CH]=CCC(=NC)OC + hydrogen atom ([H])	466
C-H	C=[C]CC(=NC)OC + hydrogen atom ([H])	451
C-H	C=C[CH]C(=NC)OC + hydrogen atom ([H])	338
C-H	[CH2]N=C(CC=C)OC + hydrogen atom ([H])	374
C-H	[CH2]OC(CC=C)=NC + hydrogen atom ([H])	413